Calculated conformers (gas phase, atoms numbered as in the SMILES, hydrogens last, from a machine-learned potential, ±0.1 kcal/mol):

Nc1ccc(C(=S)Cc2cccs2)cc1:

conformer: shape, ΔE (kcal/mol)
1: H16-N1-C2-C3 159°; C4-C5-C6-S7 -176°; C5-C6-C8-C9 -74°; C6-C8-C9-C10 -38°, 0.00
2: H16-N1-C2-C3 -160°; C4-C5-C6-S7 -3°; C5-C6-C8-C9 75°; C6-C8-C9-C10 36°, 0.02
3: H16-N1-C2-C3 -159°; C4-C5-C6-S7 3°; C5-C6-C8-C9 -75°; C6-C8-C9-C10 134°, 0.10
4: H16-N1-C2-C3 -159°; C4-C5-C6-S7 9°; C5-C6-C8-C9 -77°; C6-C8-C9-C10 137°, 0.13
5: H16-N1-C2-C3 -23°; C4-C5-C6-S7 167°; C5-C6-C8-C9 -77°; C6-C8-C9-C10 -73°, 0.80

c1ccc(C[C@H]2CN[C@H]3CCCC[C@@H]23)cc1:

1: C3-C4-C5-C6 -63°; C4-C5-C6-C7 177°; N8 on C9 axial; C6 on C14 equatorial, 0.00
2: C3-C4-C5-C6 76°; C4-C5-C6-C7 64°; N8 on C9 axial; C6 on C14 equatorial, 0.35
3: C3-C4-C5-C6 -107°; C4-C5-C6-C7 -51°; N8 on C9 axial; C6 on C14 equatorial, 3.44
4: C3-C4-C5-C6 -56°; C4-C5-C6-C7 178°, 4.05
5: C3-C4-C5-C6 -102°; C4-C5-C6-C7 65°, 4.06

c1ccc(C[C@H]2CN[C@@H]3CCCC[C@H]23)cc1:

1: C3-C4-C5-C6 -69°; C4-C5-C6-C7 178°; N8 on C9 axial; C6 on C14 equatorial, 0.00
2: C3-C4-C5-C6 -106°; C4-C5-C6-C7 62°; N8 on C9 axial; C6 on C14 equatorial, 0.29
3: C3-C4-C5-C6 -109°; C4-C5-C6-C7 65°; N8 on C9 equatorial; C6 on C14 axial, 0.76
4: C3-C4-C5-C6 -108°; C4-C5-C6-C7 61°; N8 on C9 axial; C6 on C14 equatorial, 0.77
5: C3-C4-C5-C6 -89°; C4-C5-C6-C7 -65°; N8 on C9 axial; C6 on C14 equatorial, 1.19

c1ccc(C[C@H]2CN[C@@H]3CCCC[C@@H]23)cc1:

1: C3-C4-C5-C6 71°; C4-C5-C6-C7 62°; N8 on C9 equatorial; C6 on C14 equatorial, 0.00
2: C3-C4-C5-C6 -55°; C4-C5-C6-C7 169°; N8 on C9 equatorial; C6 on C14 equatorial, 0.72
3: C3-C4-C5-C6 -113°; C4-C5-C6-C7 -63°; N8 on C9 equatorial; C6 on C14 equatorial, 2.90